## Bond dissociation enthalpies (computed, gas phase, 298.15 K, ±1.8 kJ/mol)

### C=CCC1OC1Br

bond: radicals formed, bond dissociation enthalpy (kJ/mol)
C-Br: C=CCC1[CH]O1 + bromine atom ([Br]), 311.5
C-C: allyl radical ([CH2]C=C) + BrC1[CH]O1, 344.2
C-H: C=C[CH]C1OC1Br + hydrogen atom ([H]), 354.5
C-C: vinyl radical ([CH]=C) + [CH2]C1OC1Br, 409.0
C-H: C=CCC1O[C]1Br + hydrogen atom ([H]), 422.7
C-H: C=CC[C]1OC1Br + hydrogen atom ([H]), 430.1
C-H: C=[C]CC1OC1Br + hydrogen atom ([H]), 455.3
C-H: [CH]=CCC1OC1Br + hydrogen atom ([H]), 465.4

### C=CCC1OC1C

C-C: allyl radical ([CH2]C=C) + CC1[CH]O1, 340.2
C-H: C=C[CH]C1OC1C + hydrogen atom ([H]), 354.9
C-C: C=CCC1[CH]O1 + methyl radical ([CH3]), 404.4
C-C: vinyl radical ([CH]=C) + [CH2]C1OC1C, 410.0
C-H: [CH2]C1OC1CC=C + hydrogen atom ([H]), 416.4
C-H: C=CCC1O[C]1C + hydrogen atom ([H]), 427.5
C-H: C=CC[C]1OC1C + hydrogen atom ([H]), 427.7
C-H: C=[C]CC1OC1C + hydrogen atom ([H]), 452.8
C-H: [CH]=CCC1OC1C + hydrogen atom ([H]), 464.8